Reaction energies (calculated, isolated molecules, 298.15 K, ±3 kJ/mol)

reaction	type	reaction enthalpy (kJ/mol)
COC(=O)CC(=O)OCN(C)C + chlorine, ClCl -> COC(=O)C(Cl)C(=O)OCN(C)C + hydrogen chloride, Cl	chlorination of a saturated carbon	-92
COC(=O)CC(=O)OCN(C)C + methane, C -> CC(=O)OCN(C)C + methyl acetate, COC(C)=O	exchange of groups with methane	-2
COC(=O)CC(=O)OCN(C)C + water, O -> CN(C)CO + COC(=O)CC(=O)O	hydrolysis of the C(=O)-O bond	17
COC(=O)CC(=O)OCN(C)C + water, O -> CN(C)COC(=O)CC(=O)O + methanol, CO	hydrolysis of the C(=O)-O bond	17
C=CC(OC(C)=N)c1ccc(F)cc1 + hydrogen chloride, Cl -> CC(=N)OC(CCCl)c1ccc(F)cc1	addition of hydrogen chloride to the C=C bond	-69
C=CC(OC(C)=N)c1ccc(F)cc1 + 1,3-butadiene, C=CC=C -> CC(=N)OC(c1ccc(F)cc1)C1CC=CCC1	Diels-Alder reaction with 1,3-butadiene	-174
C=CC(OC(C)=N)c1ccc(F)cc1 + nitric acid, O[N+](=O)[O-] -> C=CC(OC(C)=N)c1ccc(F)c([N+](=O)[O-])c1 + water, O	nitration of the aromatic ring with nitric acid	-100
C=CC(OC(C)=N)c1ccc(F)cc1 + chlorine, ClCl -> C=CC(Cl)(OC(C)=N)c1ccc(F)cc1 + hydrogen chloride, Cl	chlorination of a saturated carbon	-110